## Vibrations of CO/C(CN)=N\CN(C)C, C6H15N3O, calculated (gas phase, harmonic)

Harmonic vibrations (cm^-1): 26, 50, 85, 102, 106, 183, 201, 205, 237, 242, 262, 272, 340, 409, 435, 505, 572, 580, 599, 832, 874, 920, 961, 1011, 1036, 1073, 1081, 1119, 1127, 1153, 1177, 1186, 1190, 1194, 1216, 1260, 1327, 1364, 1384, 1402, 1409, 1436, 1461, 1479, 1480, 1486, 1487, 1499, 1512, 1514, 1516, 1526, 1683, 1744, 2976, 2980, 3025, 3040, 3048, 3073, 3073, 3073, 3084, 3114, 3116, 3120, 3160, 3501, 3570
Zero-point energy: 6.043 eV
Entropy at 298.15 K (vibrations below 60 cm^-1 counted as 60): 462.6 J/(mol K)
Rotational constants (GHz): 1.962, 0.733, 0.604